Acidities (computed, isolated molecules, 298.15 K, machine-learned potential, ±3 kJ/mol)

CC(=O)NCOc1cccc(O)c1

{"ion_formed": "CC(=O)NCOc1cccc([O-])c1", "atom": "O", "deprotonation_enthalpy_kj_per_mol": 1441.8}
{"ion_formed": "CC(=O)[N-]COc1cccc(O)c1", "atom": "N", "deprotonation_enthalpy_kj_per_mol": 1449.4}
{"ion_formed": "[CH2-]C(=O)NCOc1cccc(O)c1", "atom": "C", "deprotonation_enthalpy_kj_per_mol": 1518.1}

COC(=O)c1cccc(NCOC(C)=O)c1

{"ion_formed": "COC(=O)c1cccc([N-]COC(C)=O)c1", "atom": "N", "deprotonation_enthalpy_kj_per_mol": 1477.8}
{"ion_formed": "[CH2-]C(=O)OCNc1cccc(C(=O)OC)c1", "atom": "C", "deprotonation_enthalpy_kj_per_mol": 1516.3}

CP(C)c1cc(-c2ccc(N)cc2)on1

{"ion_formed": "CP(C)c1cc(-c2ccc([NH-])cc2)on1", "atom": "N", "deprotonation_enthalpy_kj_per_mol": 1472.4}